Computed proton affinities (isolated molecules, 298.15 K, machine-learned potential, ±2 kJ/mol)

O=[N+]([O-])C1NCCCO1:

ion formed	atom	proton affinity (kJ/mol)
O=[N+]([O-])C1[NH2+]CCCO1	N	874.1
O=[N+]([O-])C1NCCC[OH+]1	O	770.3

O=CC1CC(S)C(=O)O1:

ion formed	atom	proton affinity (kJ/mol)
O=CC1CC(S)C(=[OH+])O1	O	816.3
O=C1OC(C=[OH+])CC1S	O	768.0
O=CC1CC([SH2+])C(=O)O1	S	759.3
O=CC1CC(S)C(=O)[OH+]1	O	755.2

C#CC1CCCC1OC:

ion formed	atom	proton affinity (kJ/mol)
C#CC1CCCC1[OH+]C	O	848.7

C#CCC(=O)C=CC=C:

ion formed	atom	proton affinity (kJ/mol)
C#CCC(=[OH+])C=CC=C	O	879.3